# Reaction energies (computed, gas phase, 298.15 K, ±0.7 kcal/mol)

reaction: reaction enthalpy (kcal/mol)
COC(=O)CC(CO)CCC(C)C -> C=C(CCC(C)C)CC(=O)OC + water, O: 8.7